**Bond lengths and angles of N#CC=C=CC(=O)O (computed, gas phase, atoms numbered as in the SMILES, hydrogens last)**

bond: length (Å)
- N1#C2: 1.158
- C2-C3: 1.430
- C3=C4: 1.310
- C4=C5: 1.306
- C5-C6: 1.485
- C6=O7: 1.200
- C6-O8: 1.346

angle: value (degrees)
- N1-C2-C3: 178.2
- C2-C3-C4: 121.9
- C3-C4-C5: 179.0
- C4-C5-C6: 120.4
- C5-C6-O7: 125.9
- C5-C6-O8: 110.3
- O7-C6-O8: 123.9